Calculated positions (nm), a relaxed molecule. Atoms in the order of the SMILES, hydrogens last

15
C5H6FNO2
C -0.2957 -0.0182 -0.1381
O -0.1751 -0.0689 -0.0797
C -0.0881 0.0257 -0.0419
O -0.1071 0.1441 -0.0544
C 0.0333 -0.0354 0.0169
C 0.1330 0.0422 0.0608
C 0.2532 -0.0139 0.1190
N 0.3436 0.0672 0.1590
F 0.4501 -0.0076 0.2113
H -0.2729 0.0403 -0.2267
H -0.3486 0.0445 -0.0667
H -0.3545 -0.1055 -0.1636
H 0.0374 -0.1433 0.0222
H 0.1250 0.1498 0.0535
H 0.2664 -0.1212 0.1285

SMILES: COC(=O)/C=C/C=N/F